Cup cut from calcium oxide, Ca35O35, heated, 1.5 ps at each temperature, computed:

| temperature (K) | bonds left from before heating | pieces | outcome |
| --- | --- | --- | --- |
| 300 | 100% | 1 | bends but holds |
| 700 | 97% | 1 | bends but holds |
| 1100 | 88% | 1 | bends but holds |
| 1600 | 83% | 1 | rearranges |
| 2200 | 76% | 1 | rearranges |


Letter cut from silver, Ag32:

Root-mean-square spreads of the atoms along three axes (Å): as cut 4.3 × 3.5 × 1.0, relaxed 2.9 × 2.4 × 1.5

Energy released: 13.2 eV, error not measured